Computed isomers (isolated molecules, 298.15 K, ±1.4 kJ/mol):

**C18H34N3O2P**

isomer: relative enthalpy (kJ/mol)
C[C@H](CC1CC1)[C@H]1C[C@@H](O[C@H]2CCN(C(N)=O)C2)CN[C@@H]1P(C)C: 0.0
C[C@H](CC1CC1)[C@H]1C[C@H](O[C@@H]2CCN(C(N)=O)C2)CN[C@@H]1P(C)C: 6.6
C[C@H](CC1CC1)[C@H]1C[C@H](O[C@@H]2CCN(C(N)=O)C2)CN[C@H]1P(C)C: 12.7
C[C@H](CC1CC1)[C@H]1C[C@H](O[C@H]2CCN(C(N)=O)C2)CN[C@@H]1P(C)C: 19.9

**C10H8N2O3**

C#C/C(Cc1ccc([N+](=O)[O-])cc1)=N\O: 0.0
C#C/C(Cc1ccc([N+](=O)[O-])cc1)=N/O: 2.5

**C15H20N4O2S2**

Cc1cnncc1C#C[C@H]1C[C@@H]2CC[C@H](S(N)(=O)=O)N[C@H]2CS1: 0.0
Cc1cnncc1C#C[C@H]1C[C@@H]2CC[C@@H](S(N)(=O)=O)N[C@H]2CS1: 2.0
Cc1cnncc1C#C[C@H]1C[C@H]2CC[C@H](S(N)(=O)=O)N[C@@H]2CS1: 5.2
Cc1cnncc1C#C[C@H]1C[C@H]2CC[C@@H](S(N)(=O)=O)N[C@H]2CS1: 14.8